## Conformers, computed (isolated molecules, atoms numbered as in the SMILES, hydrogens last, machine-learned potential, ±0.4 kJ/mol)

### CNC[C@@H](C)c1c(C(=O)OC)cc(Br)c2c(SC)ccnc12

conformer  shape                                                                                         ΔE (kJ/mol)
1          C1-N2-C3-C4 -70°; N2-C3-C4-C5 -173°; C3-C4-C6-C7 124°; C6-C7-C8-O9 38°; C7-C8-O10-C11 -177°   0.0
2          C1-N2-C3-C4 179°; N2-C3-C4-C5 177°; C3-C4-C6-C7 116°; C6-C7-C8-O9 40°; C7-C8-O10-C11 -177°    1.6
3          C1-N2-C3-C4 -180°; N2-C3-C4-C5 179°; C3-C4-C6-C7 -39°; C6-C7-C8-O9 111°; C7-C8-O10-C11 -180°  2.4
4          C1-N2-C3-C4 -51°; N2-C3-C4-C5 -177°; C3-C4-C6-C7 -40°; C6-C7-C8-O9 113°; C7-C8-O10-C11 -180°  3.9
5          C1-N2-C3-C4 -175°; N2-C3-C4-C5 77°; C3-C4-C6-C7 114°; C6-C7-C8-O9 132°; C7-C8-O10-C11 -179°   5.5

### CNC[C@@H](C)n1nnc(OCC(=O)O)n1

conformer  shape                                                                                            ΔE (kJ/mol)
1          C1-N2-C3-C4 178°; N2-C3-C4-C5 175°; C3-C4-N6-N7 123°; N8-C9-O10-C11 3°; C9-O10-C11-C12 72°       0.0
2          C1-N2-C3-C4 -75°; N2-C3-C4-C5 -177°; C3-C4-N6-N7 118°; N8-C9-O10-C11 -180°; C9-O10-C11-C12 -74°  1.9
3          C1-N2-C3-C4 81°; N2-C3-C4-C5 64°; C3-C4-N6-N7 117°; N8-C9-O10-C11 0°; C9-O10-C11-C12 -74°        2.9
4          C1-N2-C3-C4 -175°; N2-C3-C4-C5 67°; C3-C4-N6-N7 113°; N8-C9-O10-C11 175°; C9-O10-C11-C12 -72°    3.4
5          C1-N2-C3-C4 171°; N2-C3-C4-C5 63°; C3-C4-N6-N7 115°; N8-C9-O10-C11 4°; C9-O10-C11-C12 73°        4.5

### CNC[C@@](CBr)(OC(F)(F)F)c1nncs1

conformer  shape                                                                                       ΔE (kJ/mol)
1          C1-N2-C3-C4 167°; N2-C3-C4-C5 -50°; C3-C4-C5-Br6 -66°; C3-C4-O7-C8 51°; C4-O7-C8-F9 43°     0.0
2          C1-N2-C3-C4 172°; N2-C3-C4-C5 -50°; C3-C4-C5-Br6 179°; C3-C4-O7-C8 45°; C4-O7-C8-F9 42°     3.8
3          C1-N2-C3-C4 164°; N2-C3-C4-C5 56°; C3-C4-C5-Br6 51°; C3-C4-O7-C8 -172°; C4-O7-C8-F9 -45°    4.6
4          C1-N2-C3-C4 166°; N2-C3-C4-C5 -53°; C3-C4-C5-Br6 -54°; C3-C4-O7-C8 -170°; C4-O7-C8-F9 -47°  7.1
5          C1-N2-C3-C4 163°; N2-C3-C4-C5 165°; C3-C4-C5-Br6 56°; C3-C4-O7-C8 45°; C4-O7-C8-F9 55°      7.3

### CNC[C@@H](CCc1cncc(CN)c1)[C@H]1CCc2cscc21

conformer  shape                                                                                       ΔE (kJ/mol)
1          C1-N2-C3-C4 -176°; N2-C3-C4-C5 143°; C3-C4-C5-C6 -74°; C4-C5-C6-C7 -56°; C5-C6-C7-C8 119°   0.0
2          C1-N2-C3-C4 -178°; N2-C3-C4-C5 72°; C3-C4-C5-C6 -168°; C4-C5-C6-C7 53°; C5-C6-C7-C8 71°     6.4
3          C1-N2-C3-C4 179°; N2-C3-C4-C5 71°; C3-C4-C5-C6 -167°; C4-C5-C6-C7 54°; C5-C6-C7-C8 74°      7.9
4          C1-N2-C3-C4 177°; N2-C3-C4-C5 53°; C3-C4-C5-C6 68°; C4-C5-C6-C7 177°; C5-C6-C7-C8 82°       7.9
5          C1-N2-C3-C4 -179°; N2-C3-C4-C5 -63°; C3-C4-C5-C6 -55°; C4-C5-C6-C7 -175°; C5-C6-C7-C8 -88°  9.0

### CNC[C@@H](CSC(F)F)c1nc(F)ncc1Br

conformer  shape                                                                                      ΔE (kJ/mol)
1          C1-N2-C3-C4 -175°; N2-C3-C4-C5 -52°; C3-C4-C5-S6 -179°; C4-C5-S6-C7 81°; C5-S6-C7-F8 -64°  0.0
2          C1-N2-C3-C4 -176°; N2-C3-C4-C5 66°; C3-C4-C5-S6 -175°; C4-C5-S6-C7 86°; C5-S6-C7-F8 174°   1.5
3          C1-N2-C3-C4 -177°; N2-C3-C4-C5 -50°; C3-C4-C5-S6 -65°; C4-C5-S6-C7 92°; C5-S6-C7-F8 138°   3.2
4          C1-N2-C3-C4 78°; N2-C3-C4-C5 62°; C3-C4-C5-S6 -171°; C4-C5-S6-C7 -178°; C5-S6-C7-F8 -59°   5.8
5          C1-N2-C3-C4 -175°; N2-C3-C4-C5 -61°; C3-C4-C5-S6 -52°; C4-C5-S6-C7 -66°; C5-S6-C7-F8 -47°  6.4

### CNC[C@@H](NN)c1nnnn1C[C@H](C(C)=O)c1nnns1

conformer  shape                                                                                                                   ΔE (kJ/mol)
1          C1-N2-C3-C4 176°; N2-C3-C4-N5 -60°; C3-C4-N5-N6 75°; C4-N5-N6-H30 171°; C3-C4-C7-N8 8°; hydrogen bond N6-H···N2 2.26 Å  0.0
2          C1-N2-C3-C4 -175°; N2-C3-C4-N5 -56°; C3-C4-N5-N6 -65°; C4-N5-N6-H30 -83°; C3-C4-C7-N8 98°                               3.3
3          C1-N2-C3-C4 -176°; N2-C3-C4-N5 56°; C3-C4-N5-N6 -82°; C4-N5-N6-H30 77°; C3-C4-C7-N8 -27°                                11.3
4          C1-N2-C3-C4 -60°; N2-C3-C4-N5 -178°; C3-C4-N5-N6 -163°; C4-N5-N6-H30 24°; C3-C4-C7-N8 104°                              12.6
5          C1-N2-C3-C4 -71°; N2-C3-C4-N5 -157°; C3-C4-N5-N6 -66°; C4-N5-N6-H30 86°; C3-C4-C7-N8 120°                               18.2